## Computed tautomers (isolated molecules, 298.15 K, from a machine-learned potential, ±0.7 kcal/mol)

{"tautomer_a": "C=CC(CCO)OC(O)=CS(C)(=O)=O", "tautomer_b": "C=CC(CCO)OC(=O)CS(C)(=O)=O", "delta_h_a_to_b_kcal_per_mol": -17.8, "delta_g_a_to_b_kcal_per_mol": -18.3, "b_at_equilibrium": ">99"}
{"tautomer_a": "C=CC(CCO)OC(O)=Cc1ccc(C#N)cc1", "tautomer_b": "C=CC(CCO)OC(=O)Cc1ccc(C#N)cc1", "delta_h_a_to_b_kcal_per_mol": -21.8, "delta_g_a_to_b_kcal_per_mol": -21.6, "b_at_equilibrium": ">99"}